# Computed electron affinities of radicals (isolated molecules, 298.15 K, from a machine-learned potential, ±0.5 kcal/mol)

| radical | anion | electron affinity (kcal/mol) |
| --- | --- | --- |
| [CH2]C(=O)c1ccnc(N)c1 | [CH2-]C(=O)c1ccnc(N)c1 | 52.5 |
| CC(=O)c1ccnc([NH])c1 | CC(=O)c1ccnc([NH-])c1 | 54.0 |
| [CH2]C(=O)c1ccnc(S(C)(=O)=O)c1 | [CH2-]C(=O)c1ccnc(S(C)(=O)=O)c1 | 62.8 |
| [CH2]S(=O)(=O)c1cc(C(C)=O)ccn1 | [CH2-]S(=O)(=O)c1cc(C(C)=O)ccn1 | 59.9 |